Computed bond dissociation enthalpies (isolated molecules, 298.15 K, ±0.02 eV)

NCCC=NCC(F)(F)F:

{"bond": "C-C", "radicals_formed": "[CH2]N + [CH2]C=NCC(F)(F)F", "bond_dissociation_enthalpy_ev": 3.176}
{"bond": "C-N", "radicals_formed": "[N]=CCCN + [CH2]C(F)(F)F", "bond_dissociation_enthalpy_ev": 3.333}
{"bond": "C-N", "radicals_formed": "amino radical, [NH2] + [CH2]CC=NCC(F)(F)F", "bond_dissociation_enthalpy_ev": 3.780}
{"bond": "C-C", "radicals_formed": "[CH2]N=CCCN + F[C](F)F", "bond_dissociation_enthalpy_ev": 3.830}
{"bond": "C-H", "radicals_formed": "NC[CH]C=NCC(F)(F)F + hydrogen atom, [H]", "bond_dissociation_enthalpy_ev": 3.893}
{"bond": "C-H", "radicals_formed": "NCCC=N[CH]C(F)(F)F + hydrogen atom, [H]", "bond_dissociation_enthalpy_ev": 3.988}
{"bond": "C-H", "radicals_formed": "N[CH]CC=NCC(F)(F)F + hydrogen atom, [H]", "bond_dissociation_enthalpy_ev": 3.995}
{"bond": "C-C", "radicals_formed": "[CH2]CN + [CH]=NCC(F)(F)F", "bond_dissociation_enthalpy_ev": 4.052}
{"bond": "C-H", "radicals_formed": "NCC[C]=NCC(F)(F)F + hydrogen atom, [H]", "bond_dissociation_enthalpy_ev": 4.235}
{"bond": "N-H", "radicals_formed": "[NH]CCC=NCC(F)(F)F + hydrogen atom, [H]", "bond_dissociation_enthalpy_ev": 4.365}
{"bond": "C-F", "radicals_formed": "NCCC=NC[C](F)F + fluorine atom, [F]", "bond_dissociation_enthalpy_ev": 5.534}

NCCC=NCCN:

{"bond": "C-C", "radicals_formed": "[CH2]N=CCCN + [CH2]N", "bond_dissociation_enthalpy_ev": 3.117}
{"bond": "C-C", "radicals_formed": "[CH2]N + [CH2]C=NCCN", "bond_dissociation_enthalpy_ev": 3.119}
{"bond": "C-N", "radicals_formed": "[N]=CCCN + [CH2]CN", "bond_dissociation_enthalpy_ev": 3.313}
{"bond": "C-N", "radicals_formed": "[CH2]CN=CCCN + amino radical, [NH2]", "bond_dissociation_enthalpy_ev": 3.754}
{"bond": "C-N", "radicals_formed": "amino radical, [NH2] + [CH2]CC=NCCN", "bond_dissociation_enthalpy_ev": 3.765}
{"bond": "C-H", "radicals_formed": "NC[CH]N=CCCN + hydrogen atom, [H]", "bond_dissociation_enthalpy_ev": 3.787}
{"bond": "C-H", "radicals_formed": "NC[CH]C=NCCN + hydrogen atom, [H]", "bond_dissociation_enthalpy_ev": 3.866}
{"bond": "C-C", "radicals_formed": "[CH2]CN + [CH]=NCCN", "bond_dissociation_enthalpy_ev": 3.967}
{"bond": "C-H", "radicals_formed": "N[CH]CC=NCCN + hydrogen atom, [H]", "bond_dissociation_enthalpy_ev": 4.007}
{"bond": "C-H", "radicals_formed": "N[CH]CN=CCCN + hydrogen atom, [H]", "bond_dissociation_enthalpy_ev": 4.052}
{"bond": "C-H", "radicals_formed": "NCC[C]=NCCN + hydrogen atom, [H]", "bond_dissociation_enthalpy_ev": 4.194}
{"bond": "N-H", "radicals_formed": "[NH]CCN=CCCN + hydrogen atom, [H]", "bond_dissociation_enthalpy_ev": 4.345}
{"bond": "N-H", "radicals_formed": "[NH]CCC=NCCN + hydrogen atom, [H]", "bond_dissociation_enthalpy_ev": 4.348}

NCCC=NCCO:

{"bond": "C-C", "radicals_formed": "[CH2]N + [CH2]C=NCCO", "bond_dissociation_enthalpy_ev": 3.103}
{"bond": "C-C", "radicals_formed": "[CH2]N=CCCN + [CH2]O", "bond_dissociation_enthalpy_ev": 3.316}
{"bond": "C-N", "radicals_formed": "[N]=CCCN + [CH2]CO", "bond_dissociation_enthalpy_ev": 3.323}
{"bond": "C-N", "radicals_formed": "amino radical, [NH2] + [CH2]CC=NCCO", "bond_dissociation_enthalpy_ev": 3.735}
{"bond": "C-H", "radicals_formed": "NCCC=N[CH]CO + hydrogen atom, [H]", "bond_dissociation_enthalpy_ev": 3.782}
{"bond": "C-H", "radicals_formed": "NC[CH]C=NCCO + hydrogen atom, [H]", "bond_dissociation_enthalpy_ev": 3.836}
{"bond": "C-H", "radicals_formed": "N[CH]CC=NCCO + hydrogen atom, [H]", "bond_dissociation_enthalpy_ev": 3.954}
{"bond": "C-C", "radicals_formed": "[CH2]CN + [CH]=NCCO", "bond_dissociation_enthalpy_ev": 3.965}
{"bond": "C-H", "radicals_formed": "NCCC=NC[CH]O + hydrogen atom, [H]", "bond_dissociation_enthalpy_ev": 4.095}
{"bond": "C-O", "radicals_formed": "[CH2]CN=CCCN + hydroxyl radical, [OH]", "bond_dissociation_enthalpy_ev": 4.138}
{"bond": "C-H", "radicals_formed": "NCC[C]=NCCO + hydrogen atom, [H]", "bond_dissociation_enthalpy_ev": 4.198}
{"bond": "N-H", "radicals_formed": "[NH]CCC=NCCO + hydrogen atom, [H]", "bond_dissociation_enthalpy_ev": 4.325}
{"bond": "O-H", "radicals_formed": "NCCC=NCC[O] + hydrogen atom, [H]", "bond_dissociation_enthalpy_ev": 4.574}

NCCC=NCc1ccccc1:

{"bond": "C-N", "radicals_formed": "[N]=CCCN + benzyl radical, [CH2]c1ccccc1", "bond_dissociation_enthalpy_ev": 2.730}
{"bond": "C-C", "radicals_formed": "[CH2]N + [CH2]C=NCc1ccccc1", "bond_dissociation_enthalpy_ev": 3.166}
{"bond": "C-H", "radicals_formed": "NCCC=N[CH]c1ccccc1 + hydrogen atom, [H]", "bond_dissociation_enthalpy_ev": 3.372}
{"bond": "C-N", "radicals_formed": "amino radical, [NH2] + [CH2]CC=NCc1ccccc1", "bond_dissociation_enthalpy_ev": 3.785}
{"bond": "C-H", "radicals_formed": "NC[CH]C=NCc1ccccc1 + hydrogen atom, [H]", "bond_dissociation_enthalpy_ev": 3.880}
{"bond": "C-C", "radicals_formed": "[CH2]N=CCCN + phenyl radical, [c]1ccccc1", "bond_dissociation_enthalpy_ev": 3.953}
{"bond": "C-H", "radicals_formed": "N[CH]CC=NCc1ccccc1 + hydrogen atom, [H]", "bond_dissociation_enthalpy_ev": 3.977}
{"bond": "C-C", "radicals_formed": "[CH2]CN + [CH]=NCc1ccccc1", "bond_dissociation_enthalpy_ev": 4.007}
{"bond": "C-H", "radicals_formed": "NCC[C]=NCc1ccccc1 + hydrogen atom, [H]", "bond_dissociation_enthalpy_ev": 4.214}
{"bond": "N-H", "radicals_formed": "[NH]CCC=NCc1ccccc1 + hydrogen atom, [H]", "bond_dissociation_enthalpy_ev": 4.375}
{"bond": "C-H", "radicals_formed": "NCCC=NCc1c[c]ccc1 + hydrogen atom, [H]", "bond_dissociation_enthalpy_ev": 4.876}
{"bond": "C-H", "radicals_formed": "NCCC=NCc1cc[c]cc1 + hydrogen atom, [H]", "bond_dissociation_enthalpy_ev": 4.893}
{"bond": "C-H", "radicals_formed": "NCCC=NCc1[c]cccc1 + hydrogen atom, [H]", "bond_dissociation_enthalpy_ev": 4.905}